# Bond dissociation enthalpies of COc1ccc2c(Br)c[nH]c2c1, computed (isolated molecules, 298.15 K, ±0.5 kcal/mol)

| bond | radicals formed | bond dissociation enthalpy (kcal/mol) |
| --- | --- | --- |
| C-O | methyl radical ([CH3]) + [O]c1ccc2c(Br)c[nH]c2c1 | 60.9 |
| N-H | COc1ccc2c(c1)[N]C=C2Br + hydrogen atom ([H]) | 87.0 |
| C-Br | COc1ccc2[c]c[nH]c2c1 + bromine atom ([Br]) | 87.9 |
| C-H | [CH2]Oc1ccc2c(Br)c[nH]c2c1 + hydrogen atom ([H]) | 97.4 |
| C-O | methoxy radical (C[O]) + Brc1c[nH]c2c[c]ccc12 | 101.6 |
| C-H | COc1[c]cc2c(Br)c[nH]c2c1 + hydrogen atom ([H]) | 113.5 |
| C-H | COc1[c]c2[nH]cc(Br)c2cc1 + hydrogen atom ([H]) | 114.0 |
| C-H | COc1c[c]c2c(Br)c[nH]c2c1 + hydrogen atom ([H]) | 114.2 |
| C-H | COc1ccc2c(Br)[c][nH]c2c1 + hydrogen atom ([H]) | 120.9 |